## Computed proton affinities of COC1CC(=O)N(C#N)C1 (isolated molecules, 298.15 K, ±0.5 kcal/mol)

ion formed,atom,proton affinity (kcal/mol)
COC1CC(=O)N(C#[NH+])C1,N,198.4
COC1CC(=[OH+])N(C#N)C1,O,195.8
C[OH+]C1CC(=O)N(C#N)C1,O,177.7